**Computed heats of reaction (isolated molecules, 298.15 K, machine-learned potential, ±2 kJ/mol)**

reaction: ΔH (kJ/mol), ΔG (kJ/mol)
CC1COC(CO)C1 = CC1COC(C=O)C1 + [H][H] (hydrogen): 84.7, 46.9
COC(O)C1CC(C)CO1 = CC1COC(C=O)C1 + CO (methanol): 60.7, 4.1
CC1COC(C=O)C1 + [H][H] (hydrogen) = CC1COC(CO)C1: -84.7, -46.9
CC1(Cl)COC(CO)C1 + Cl (hydrogen chloride) = CC1COC(CO)C1 + ClCl (chlorine): 132.5, 128.8
CC1COC(S)C1Cl + Cl (hydrogen chloride) = CC1COC(S)C1 + ClCl (chlorine): 120.8, 119.6
CC1COC(S)(Cl)C1 + Cl (hydrogen chloride) = CC1COC(S)C1 + ClCl (chlorine): 128.5, 127.1
CC (ethane) + CC1COC(C)C1 = CCC1CC(C)CO1 + C (methane): -11.6, -7.9
CCC1CC(C)(Cl)CO1 + Cl (hydrogen chloride) = CCC1CC(C)CO1 + ClCl (chlorine): 136.2, 132.5
CCC1CC(O)CO1 + Cl (hydrogen chloride) = CCC1CC(Cl)CO1 + O (water): -17.8, -22.1
CCC1CC=CO1 + Cl (hydrogen chloride) = CCC1CC(Cl)CO1: -47.5, -2.6
CCC1CC(S)C(Cl)O1 + Cl (hydrogen chloride) = CCC1CC(S)CO1 + ClCl (chlorine): 146.5, 143.8
CC (ethane) + CC1CC(S)CO1 = CCC1CC(S)CO1 + C (methane): -11.8, -6.5
CCC1COC(Cl)C1 + Br (hydrogen bromide) = CCC1COC(Br)C1 + Cl (hydrogen chloride): -7.0, -6.7
CCC1COC(N)C1 + Br (hydrogen bromide) = CCC1COC(Br)C1 + N (ammonia): -8.6, -10.1
C#N (hydrogen cyanide) + CCC1COC(C)C1 = CCC1COC(C#N)C1 + C (methane): -21.8, -20.0
CCC1COC(Cl)(C#N)C1 + Cl (hydrogen chloride) = CCC1COC(C#N)C1 + ClCl (chlorine): 123.4, 120.1
CC (ethane) + CC1COC(C)C1 = CCC1COC(C)C1 + C (methane): -10.9, -7.6
CC1CC(C(C)Cl)CO1 + Cl (hydrogen chloride) = CCC1COC(C)C1 + ClCl (chlorine): 134.8, 129.8
CC (ethane) + CCC1CC(C)CO1 = CCC1COC(CC)C1 + C (methane): -10.9, -7.7
CCC1CC(CCCl)CO1 + Cl (hydrogen chloride) = CCC1COC(CC)C1 + ClCl (chlorine): 119.8, 116.6
CCC1C=COC1 + Cl (hydrogen chloride) = CCC1COC(Cl)C1: -69.0, -24.2
CC (ethane) + CC1COC(Cl)C1 = CCC1COC(Cl)C1 + C (methane): -11.6, -7.3
CCC1(Cl)COC(F)C1 + Cl (hydrogen chloride) = CCC1COC(F)C1 + ClCl (chlorine): 125.4, 121.4
CCC1COC(F)(Cl)C1 + Cl (hydrogen chloride) = CCC1COC(F)C1 + ClCl (chlorine): 127.5, 125.0